Distorted molecules, computed positions (Å) and forces (eV/Å, ±0.009). Atoms in the order of the SMILES, hydrogens last

CC(=O)CCC(C)=O

Energy above the relaxed shape: 2.053 eV

atom x y z Fx Fy Fz
C1 0.441 2.201 -1.680 3.304 2.617 -0.532
C2 -0.196 1.039 -1.094 -4.426 0.933 2.732
O3 -1.390 1.133 -0.581 4.541 -0.794 -2.053
C4 0.658 -0.162 -1.009 -2.000 -1.611 2.872
C5 0.022 -1.234 -0.047 -0.144 3.440 -0.939
C6 0.016 -0.645 1.354 -9.339 -12.191 -4.306
C7 -0.910 -1.377 2.283 -0.529 0.389 0.676
O8 0.729 0.106 1.651 10.449 11.942 4.835
H9 -0.189 3.101 -1.815 0.121 -0.831 -0.020
H10 1.070 1.996 -2.630 -1.252 0.116 1.388
H11 1.305 2.556 -0.922 -1.844 -0.875 -1.376
H12 1.657 0.001 -0.714 1.057 0.771 0.335
H13 0.677 -0.539 -1.953 0.208 -1.257 -2.888
H14 0.537 -2.127 -0.067 1.156 -1.956 0.026
H15 -0.983 -1.377 -0.323 -1.214 -0.455 -0.512
H16 -0.881 -2.445 2.208 0.061 -0.548 -0.412
H17 -1.915 -1.040 2.167 -0.948 0.060 -0.769
H18 -0.756 -1.119 3.302 0.799 0.250 0.945

Bond to hydrogen, length, relaxed length, force on H away from its neighbour:
C1–H9 1.107 1.085 -0.742
C1–H10 1.158 1.091 -1.840
C1–H11 1.203 1.090 -2.450
C4–H12 1.054 1.089 1.214
C4–H13 1.017 1.093 3.152
C5–H14 1.031 1.093 2.271
C5–H15 1.052 1.089 1.356
C7–H16 1.071 1.089 0.577
C7–H17 1.066 1.091 0.996
C7–H18 1.062 1.086 1.083

C=C[C@@H](OC(=O)CC#N)c1ccncc1

Energy above the relaxed shape: 0.463 eV

atom x y z Fx Fy Fz
C1 -2.756 -1.078 -0.046 -2.126 -0.834 -0.658
C2 -2.190 0.069 -0.335 -0.187 0.991 -0.806
C3 -0.889 0.505 0.180 0.791 2.712 0.247
O4 -0.356 -0.483 1.005 0.507 -1.332 1.342
C5 0.474 -0.121 1.998 0.624 1.078 -0.601
O6 0.851 1.019 2.185 -0.438 -1.223 0.121
C7 0.999 -1.333 2.779 0.641 2.074 0.182
C8 0.114 -2.434 2.770 -0.762 -1.966 -0.318
N9 -0.535 -3.393 2.723 0.076 0.450 0.107
C10 0.123 0.835 -0.913 -0.469 -1.042 0.031
C11 0.818 2.025 -0.910 1.622 -0.105 -2.367
C12 1.759 2.215 -1.997 -0.586 -0.506 0.724
N13 1.982 1.284 -2.966 0.386 2.231 1.379
C14 1.314 0.150 -2.872 -0.593 0.484 0.883
C15 0.382 -0.145 -1.894 0.197 1.258 0.197
H16 -2.304 -1.763 0.626 0.301 -0.536 0.419
H17 -3.757 -1.359 -0.474 1.222 0.375 0.484
H18 -2.635 0.795 -1.018 -0.052 -0.293 0.158
H19 -0.981 1.463 0.779 -0.152 -1.026 -0.481
H20 1.149 -0.981 3.798 0.011 -0.008 0.042
H21 1.999 -1.562 2.395 -0.322 -0.182 -0.099
H22 0.701 2.794 -0.175 -0.152 0.132 0.326
H23 2.357 3.146 -2.017 -0.435 -0.728 -0.235
H24 1.544 -0.502 -3.643 0.152 -1.510 -1.246
H25 -0.169 -1.056 -1.938 -0.256 -0.495 0.167

Bond to hydrogen, length, relaxed length, force on H away from its neighbour:
C1–H16 1.061 1.081 0.740
C1–H17 1.124 1.080 -1.366
C2–H18 1.092 1.082 -0.273
C3–H19 1.134 1.091 -1.109
C7–H20 1.088 1.088 0.038
C7–H21 1.095 1.090 -0.221
C11–H22 1.070 1.081 0.335
C12–H23 1.107 1.082 -0.843
C14–H24 1.036 1.083 1.912
C15–H25 1.066 1.081 0.549

CC#C[C@@H](N)C[N+](=O)[O-]

Energy above the relaxed shape: 3.058 eV

atom x y z Fx Fy Fz
C1 1.547 2.192 -2.179 -1.280 1.096 5.223
C2 0.819 1.150 -1.465 2.781 3.957 -2.920
C3 0.314 0.327 -0.832 -3.671 -6.121 5.141
C4 -0.275 -0.818 0.173 3.127 0.496 -6.456
N5 0.737 -1.649 0.698 1.338 2.276 4.144
C6 -1.199 -0.135 0.968 1.157 3.046 7.456
N7 -1.880 -1.069 1.862 -5.391 -8.026 0.491
O8 -1.990 -1.286 3.097 1.994 2.983 -1.726
O9 -2.567 -2.019 1.170 2.359 3.609 0.604
H10 1.265 2.141 -3.126 -0.397 0.207 -4.334
H11 1.197 3.146 -1.693 0.293 -0.589 -0.879
H12 2.558 2.120 -1.901 1.436 -0.177 -0.489
H13 -0.869 -1.410 -0.467 -0.447 -1.016 -0.957
H14 1.449 -1.110 1.389 -2.050 -2.063 -2.646
H15 1.097 -2.363 0.102 0.318 0.187 -0.144
H16 -1.983 0.478 0.606 -0.212 0.461 -1.100
H17 -0.555 0.457 1.757 -1.354 -0.326 -1.408

Bond to hydrogen, length, relaxed length, force on H away from its neighbour:
C1–H10 0.989 1.087 4.251
C1–H11 1.126 1.088 -0.969
C1–H12 1.051 1.087 1.264
C4–H13 1.055 1.090 1.402
N5–H14 1.129 1.013 -3.897
N5–H15 0.997 1.010 0.067
C6–H16 1.059 1.088 0.800
C6–H17 1.178 1.084 -1.847

C[C@@H](CN)OS(C)(=O)=O

Energy above the relaxed shape: 8.967 eV

atom x y z Fx Fy Fz
C1 1.341 1.854 0.552 -4.489 0.258 -3.305
C2 -0.053 1.118 -0.077 10.397 -3.380 0.919
C3 -0.323 1.168 -1.524 6.128 -34.517 6.143
N4 0.864 0.241 -2.216 -1.256 3.901 1.690
O5 0.105 -0.287 0.825 0.537 1.849 -1.927
S6 -1.035 -1.323 0.689 10.003 -5.974 -5.502
C7 -0.577 -2.349 2.020 1.847 -1.794 0.393
O8 -0.997 -1.996 -0.632 1.483 -0.024 2.371
O9 -2.167 -0.706 0.793 -12.748 6.758 2.940
H10 1.437 1.599 1.595 0.070 0.718 0.040
H11 2.020 1.453 -0.111 2.141 -1.349 -0.661
H12 1.232 2.880 0.059 0.151 -0.656 1.935
H13 -0.812 1.509 0.235 -8.389 4.085 4.962
H14 -1.170 0.460 -1.555 -0.345 1.162 -0.812
H15 -0.422 1.918 -1.663 -3.440 28.545 -6.911
H16 0.736 -0.734 -1.984 -0.756 0.139 -0.448
H17 0.753 0.543 -3.151 0.244 -0.938 -1.304
H18 -0.401 -1.669 3.035 -1.109 -2.224 -2.573
H19 -1.279 -3.368 1.898 1.727 2.984 1.054
H20 0.508 -2.677 1.661 -2.195 0.457 0.995

Bond to hydrogen, length, relaxed length, force on H away from its neighbour:
C1–H10 1.078 1.088 -0.125
C1–H11 1.030 1.086 2.362
C1–H12 1.144 1.089 -1.437
C2–H13 0.909 1.090 10.465
C3–H14 1.104 1.094 -0.458
C3–H15 0.769 1.091 29.525
N4–H16 1.010 1.013 -0.141
N4–H17 0.989 1.010 0.919
C7–H18 1.234 1.084 -3.499
C7–H19 1.243 1.087 -3.524
C7–H20 1.189 1.086 -2.430

CC(C)(C)/C=C/C(=O)OC[SiH3]

Energy above the relaxed shape: 7.322 eV

atom x y z Fx Fy Fz
C1 0.718 2.060 -1.817 -2.220 -7.388 0.238
C2 -0.767 1.735 -1.195 0.166 4.145 -5.393
C3 -1.749 1.433 -2.518 -0.022 -3.615 2.534
C4 -1.301 3.118 -0.751 0.225 -1.205 2.998
C5 -0.959 0.728 -0.248 2.347 -6.146 3.289
C6 0.114 -0.234 0.211 -1.029 13.161 -10.172
C7 -0.092 -1.173 1.022 -6.697 -10.488 9.855
O8 -1.307 -1.595 1.638 5.334 2.813 -3.353
O9 0.966 -1.890 1.347 0.137 -1.900 1.834
C10 0.669 -3.058 2.543 3.848 -5.014 -10.874
Si11 2.537 -3.692 2.667 -4.731 -1.426 3.212
H12 1.173 0.996 -2.276 -1.299 2.748 0.607
H13 0.782 2.800 -2.497 -0.448 2.292 -2.403
H14 1.400 2.225 -1.094 2.028 0.892 2.832
H15 -2.931 1.403 -2.246 2.805 -1.013 -0.098
H16 -1.215 0.451 -2.995 -2.071 2.403 0.654
H17 -1.824 2.275 -3.109 0.993 1.682 -1.707
H18 -0.702 3.383 0.201 -0.620 0.501 -1.832
H19 -2.289 2.925 -0.317 -0.165 0.316 -0.314
H20 -1.387 3.823 -1.573 0.456 0.175 0.341
H21 -1.978 0.425 0.063 0.559 0.640 0.006
H22 1.038 0.161 -0.394 -1.108 -1.862 2.050
H23 -0.087 -3.858 2.000 1.868 2.304 1.719
H24 0.326 -2.551 3.239 -3.518 4.410 6.581
H25 3.335 -2.679 3.146 1.263 1.527 0.971
H26 2.184 -4.879 3.692 0.899 1.221 -0.854
H27 3.110 -4.248 1.584 0.995 -1.174 -2.721

Bond to hydrogen, length, relaxed length, force on H away from its neighbour:
C1–H12 1.245 1.090 -3.047
C1–H13 1.007 1.089 3.278
C1–H14 1.008 1.091 3.551
C3–H15 1.213 1.091 -2.730
C3–H16 1.215 1.090 -3.108
C3–H17 1.031 1.091 2.279
C4–H18 1.156 1.090 -1.716
C4–H19 1.096 1.091 -0.031
C4–H20 1.086 1.091 -0.181
C5–H21 1.108 1.088 -0.688
C6–H22 1.173 1.080 -2.557
C10–H23 1.227 1.091 -3.413
C10–H24 0.927 1.090 8.656
Si11–H25 1.376 1.474 2.195
Si11–H26 1.608 1.475 -1.644
Si11–H27 1.345 1.474 3.099

CC(=O)N[C@@H]1COC(=O)[C@@H]1C(N)=O

Energy above the relaxed shape: 0.178 eV

atom x y z Fx Fy Fz
C1 -0.861 2.822 1.663 0.004 -0.009 0.005
C2 -1.240 1.405 1.320 0.001 0.007 -0.006
O3 -2.214 0.852 1.800 -0.001 -0.003 0.003
N4 -0.382 0.758 0.469 0.019 0.025 -0.012
C5 -0.795 -0.526 -0.064 -0.022 -0.031 -0.007
C6 -0.817 -1.596 1.029 0.006 0.009 0.021
O7 0.501 -2.187 1.048 -0.005 0.009 -0.022
C8 1.138 -1.956 -0.101 -0.034 0.003 0.047
O9 2.228 -2.400 -0.345 0.029 -0.008 -0.013
C10 0.258 -1.103 -1.009 0.008 0.031 -0.016
C11 1.001 -0.121 -1.909 -0.090 -0.044 0.053
N12 2.143 -0.591 -2.440 -2.516 -2.982 2.631
O13 0.537 0.981 -2.158 0.035 -0.036 -0.001
H14 -1.766 3.417 1.736 -0.002 0.002 0.001
H15 -0.374 2.823 2.637 -0.002 0.001 -0.002
H16 -0.182 3.262 0.935 0.004 0.002 -0.003
H17 0.117 1.341 -0.187 -0.020 -0.017 0.017
H18 -1.775 -0.449 -0.535 0.017 0.007 0.008
H19 -1.014 -1.188 2.011 -0.004 -0.009 -0.010
H20 -1.537 -2.380 0.798 0.002 0.002 0.000
H21 -0.235 -1.812 -1.681 -0.004 -0.005 -0.007
H22 2.577 -1.400 -2.019 -0.055 0.005 0.003
H23 2.644 -0.003 -2.948 2.631 3.043 -2.689

Bond to hydrogen, length, relaxed length, force on H away from its neighbour:
C1–H14 1.086 1.086 0.003
C1–H15 1.089 1.089 -0.003
C1–H16 1.088 1.088 0.005
N4–H17 1.010 1.010 -0.031
C5–H18 1.090 1.090 -0.018
C6–H19 1.081 1.081 -0.012
C6–H20 1.089 1.089 -0.003
C10–H21 1.094 1.094 0.009
N12–H22 1.010 1.010 -0.026
N12–H23 0.925 1.005 4.838

C=C[C@@H](N/C=C\C)[C@H]1CO1

Energy above the relaxed shape: 0.386 eV

atom x y z Fx Fy Fz
C1 -2.055 -1.406 1.591 -0.679 -3.973 -0.195
C2 -1.153 -0.507 1.406 1.555 2.969 -0.624
C3 0.229 -0.710 0.817 -0.174 -1.215 1.866
N4 0.478 -0.039 -0.405 -0.380 -0.204 -1.154
C5 -0.307 -0.451 -1.489 0.729 -2.386 0.625
C6 -0.731 0.242 -2.516 -0.127 2.066 -0.393
C7 -0.564 1.731 -2.607 -1.181 0.815 0.798
C8 1.245 -0.308 1.872 0.835 1.113 -1.026
C9 2.599 0.170 1.482 -1.777 -0.180 -0.824
O10 1.535 1.102 1.847 0.720 -0.365 0.034
H11 -3.023 -1.203 1.982 -0.516 0.160 0.225
H12 -1.819 -2.499 1.354 -0.453 1.565 0.323
H13 -1.405 0.544 1.629 0.216 -0.416 -0.071
H14 0.355 -1.793 0.682 -0.031 0.091 -0.255
H15 0.497 0.948 -0.308 0.126 0.882 0.293
H16 -0.429 -1.546 -1.537 -0.031 0.559 0.250
H17 -1.211 -0.231 -3.331 -0.331 -0.599 -0.474
H18 -0.477 2.184 -1.581 -0.233 -0.309 -0.910
H19 -1.430 2.234 -3.129 0.912 -0.580 0.580
H20 0.336 2.013 -3.116 0.536 0.140 -0.473
H21 1.121 -0.674 2.870 -0.233 -0.394 0.334
H22 3.402 0.061 2.164 0.530 0.153 0.590
H23 2.827 0.156 0.411 -0.011 0.106 0.480

Bond to hydrogen, length, relaxed length, force on H away from its neighbour:
C1–H11 1.064 1.081 0.583
C1–H12 1.143 1.083 -1.657
C2–H13 1.104 1.085 -0.460
C3–H14 1.099 1.094 -0.062
N4–H15 0.992 1.010 0.909
C5–H16 1.103 1.083 -0.562
C6–H17 1.058 1.080 0.783
C7–H18 1.125 1.092 -0.972
C7–H19 1.129 1.087 -1.226
C7–H20 1.072 1.091 0.712
C8–H21 1.070 1.085 0.473
C9–H22 1.059 1.081 0.766
C9–H23 1.095 1.081 -0.473

CC(=O)O[C@@H]1COC(=O)[C@H]1P(C)C

Energy above the relaxed shape: 0.223 eV

atom x y z Fx Fy Fz
C1 -0.791 3.251 -1.845 -0.008 0.019 -0.006
C2 -0.069 2.231 -1.022 0.005 -0.007 -0.024
O3 0.356 2.393 0.093 0.013 0.012 0.039
O4 0.054 1.067 -1.693 -0.013 -0.013 -0.016
C5 0.708 0.013 -0.969 0.014 -0.023 -0.004
C6 0.968 -1.110 -1.958 -0.001 0.036 -0.005
O7 -0.211 -1.922 -1.952 -0.013 -0.019 -0.005
C8 -0.940 -1.686 -0.832 0.008 0.026 0.003
O9 -1.963 -2.261 -0.601 0.000 -0.010 -0.006
C10 -0.244 -0.644 0.018 -0.035 -0.059 -0.040
P11 0.710 -1.478 1.393 0.299 0.380 -0.099
C12 1.082 0.065 2.375 -3.475 -3.133 2.862
C13 -0.688 -2.199 2.328 0.033 0.206 0.133
H14 -1.802 2.901 -2.046 0.004 0.003 0.000
H15 -0.290 3.377 -2.802 -0.004 -0.002 0.004
H16 -0.822 4.192 -1.308 0.000 -0.012 -0.003
H17 1.618 0.403 -0.520 0.003 -0.001 0.004
H18 1.123 -0.740 -2.967 -0.001 -0.009 0.011
H19 1.815 -1.715 -1.638 0.002 -0.006 0.000
H20 -0.969 0.047 0.444 -0.006 0.010 0.006
H21 1.491 -0.305 3.350 -0.018 0.432 -0.809
H22 1.710 0.686 1.904 2.262 2.271 -1.648
H23 0.105 0.551 2.636 0.902 -0.117 -0.384
H24 -1.457 -1.455 2.542 -0.010 -0.021 0.015
H25 -0.302 -2.594 3.268 -0.012 -0.004 -0.001
H26 -1.135 -3.015 1.764 0.052 0.038 -0.029

Bond to hydrogen, length, relaxed length, force on H away from its neighbour:
C1–H14 1.089 1.089 -0.005
C1–H15 1.088 1.088 -0.006
C1–H16 1.084 1.084 -0.012
C5–H17 1.087 1.087 0.004
C6–H18 1.086 1.086 -0.013
C6–H19 1.089 1.089 0.005
C10–H20 1.088 1.088 0.013
C12–H21 1.120 1.090 -0.853
C12–H22 1.001 1.088 3.604
C12–H23 1.122 1.090 -0.925
C13–H24 1.091 1.091 -0.004
C13–H25 1.090 1.090 -0.004
C13–H26 1.088 1.088 -0.035